**Acidities, calculated (gas phase, 298.15 K, from a machine-learned potential, ±0.6 kcal/mol)**

C#Cc1ccc2c(C(C)C)c[nH]c2c1:

ion formed	atom	deprotonation enthalpy (kcal/mol)
C#Cc1ccc2c(C(C)C)c[n-]c2c1	N	344.3
[C-]#Cc1ccc2c(C(C)C)c[nH]c2c1	C	373.3

C#Cc1ccc2c(C(F)(F)F)c[nH]c2c1:

ion formed	atom	deprotonation enthalpy (kcal/mol)
C#Cc1ccc2c(C(F)(F)F)c[n-]c2c1	N	332.3
[C-]#Cc1ccc2c(C(F)(F)F)c[nH]c2c1	C	368.0